# Conformers of COC(=O)c1nc2ccc(OC)cc2[nH]1, calculated (gas phase, atoms numbered as in the SMILES, hydrogens last, ±0.4 kJ/mol)

conformer: shape, ΔE (kJ/mol)
1: C1-O2-C3-O4 0°; O2-C3-C5-N6 -1°; C9-C10-O11-C12 180°, 0.00
2: C1-O2-C3-O4 0°; O2-C3-C5-N6 0°; C9-C10-O11-C12 0°, 3.61
3: C1-O2-C3-O4 0°; O2-C3-C5-N6 180°; C9-C10-O11-C12 -180°, 8.70
4: C1-O2-C3-O4 0°; O2-C3-C5-N6 -180°; C9-C10-O11-C12 0°, 11.93